**Heats of reaction (calculated, gas phase, 298.15 K, ±0.5 to 1.1 kcal/mol)**

| reaction | type | heat of reaction (kcal/mol) | Gibbs energy of reaction (kcal/mol) | log10 K |
| --- | --- | --- | --- | --- |
| CC(=O)NCC(=O)NCC=O + O (water) = CC(=O)O (acetic acid) + NCC(=O)NCC=O | hydrolysis of the C(=O)-N bond | 5.2 | 4.1 | -3.0 |
| CC(=O)NCC(=O)NCC=O + O (water) = CC(=O)NCC(=O)O + NCC=O | hydrolysis of the C(=O)-N bond | 7.2 | 5.5 | -4.0 |
| CC(=O)NCC(=O)NCC=O + C (methane) = C=O (formaldehyde) + CCNC(=O)CNC(C)=O | exchange of groups with methane | 9.7 | 9.1 | -6.6 |
| CC(=O)NCC(=O)NCC=O + C#N (hydrogen cyanide) = CC(=O)NCC(=O)NCC(O)C#N | addition of hydrogen cyanide to the carbonyl group | -19.4 | -5.6 | 4.1 |
| NC(=O)C1C=CC1 + Br (hydrogen bromide) = NC(=O)C1CCC1Br | addition of hydrogen bromide to the C=C bond | -23.4 | -12.5 | 9.2 |
| NC(=O)C1C=CC1 + Br (hydrogen bromide) = NC(=O)C1CC(Br)C1 | addition of hydrogen bromide to the C=C bond | -22.3 | -11.7 | 8.6 |
| NC(=O)C1C=CC1 + Cl (hydrogen chloride) = NC(=O)C1CC(Cl)C1 | addition of hydrogen chloride to the C=C bond | -20.7 | -10.0 | 7.4 |
| NC(=O)C1C=CC1 + O (water) = NC(=O)C1CCC1O | addition of water to the C=C bond | -18.2 | -6.3 | 4.6 |
| COc1ncc(C(C)C)cn1 + O[N+](=O)[O-] (nitric acid) = COc1ncc(C(C)C)c([N+](=O)[O-])n1 + O (water) | nitration of the aromatic ring with nitric acid | -26.3 | -25.0 | 18.3 |
| COc1ncc(C(C)C)cn1 + ClCl (chlorine) = COc1ncc(C(C)C)c(Cl)n1 + Cl (hydrogen chloride) | chlorination of the aromatic ring | -31.2 | -30.3 | 22.2 |
| COc1ncc(C(C)C)cn1 + C (methane) = CCC (propane) + COc1ncc(C)cn1 | exchange of groups with methane | 3.8 | 1.4 | -1.0 |
| COc1ncc(C(C)C)cn1 + ClCl (chlorine) = COc1ncc(C(C)(C)Cl)cn1 + Cl (hydrogen chloride) | chlorination of a saturated carbon | -30.8 | -29.6 | 21.7 |
| O=CC(S)CCF + C (methane) = CC(S)C=O + CCF | exchange of groups with methane | 2.4 | 0.3 | -0.2 |
| O=CC(S)CCF + C (methane) = CCCF + O=CCS | exchange of groups with methane | 5.3 | 2.8 | -2.1 |
| O=CC(S)CCF + CN (methylamine) = CN=CC(S)CCF + O (water) | imine formation with methylamine | -5.4 | -4.0 | 3.0 |
| O=CC(S)CCF + NO (hydroxylamine) = ON=CC(S)CCF + O (water) | oxime formation | -12.0 | -10.5 | 7.7 |
| CC(C)CC=NCC(C)(C)C + C (methane) = CC (ethane) + CC(C)CC=NCC(C)C | exchange of groups with methane | 5.4 | 3.9 | -2.9 |
| CC(C)CC=NCC(C)(C)C + C (methane) = CC(C)C (isobutane) + CCN=CCC(C)C | exchange of groups with methane | 5.9 | 3.5 | -2.6 |
| CC(C)CC=NCC(C)(C)C + ClCl (chlorine) = CC(C)CC=NC(Cl)C(C)(C)C + Cl (hydrogen chloride) | chlorination of a saturated carbon | -32.3 | -31.5 | 23.1 |
| CC(C)CC=NCC(C)(C)C + [H][H] (hydrogen) = CC(C)CCNCC(C)(C)C | hydrogenation of the C=N bond | -17.8 | -9.2 | 6.8 |
| C=CC(=O)OCCC + ClCl (chlorine) = C=CC(=O)OC(Cl)CC + Cl (hydrogen chloride) | chlorination of a saturated carbon | -30.1 | -29.3 | 21.5 |
| C=CC(=O)OCCC + C=CC=C (1,3-butadiene) = CCCOC(=O)C1CC=CCC1 | Diels-Alder reaction with 1,3-butadiene | -39.2 | -24.5 | 18.0 |
| C=CC(=O)OCCC + Br (hydrogen bromide) = CCCOC(=O)C(C)Br | addition of hydrogen bromide to the C=C bond | -15.6 | -4.9 | 3.6 |
| C=CC(=O)OCCC + O (water) = C=CC(=O)O (acrylic acid) + CCCO (1-propanol) | hydrolysis of the C(=O)-O bond | 5.0 | 3.7 | -2.7 |
| CC(C)CN=C=N + ClCl (chlorine) = CC(C)(Cl)CN=C=N + Cl (hydrogen chloride) | chlorination of a saturated carbon | -33.4 | -32.3 | 23.6 |
| CC(C)CN=C=N + C (methane) = CC(C)C (isobutane) + CN=C=N | exchange of groups with methane | 5.0 | 3.4 | -2.5 |
| CC(C)CN=C=N + C (methane) = CC (ethane) + CCCN=C=N | exchange of groups with methane | 4.6 | 3.6 | -2.6 |
| CC(C)CN=C=N + ClCl (chlorine) = CC(CCl)CN=C=N + Cl (hydrogen chloride) | chlorination of a saturated carbon | -28.2 | -27.7 | 20.3 |
| FC(F)(F)C1CNCCO1 + C (methane) = CC1CNCCO1 + FC(F)F (fluoroform) | exchange of groups with methane | 4.6 | 2.9 | -2.1 |
| FC(F)(F)C1CNCCO1 + ClCl (chlorine) = FC(F)(F)C1OCCNC1Cl + Cl (hydrogen chloride) | chlorination of a saturated carbon | -30.8 | -30.0 | 22.0 |
| FC(F)(F)C1CNCCO1 + ClCl (chlorine) = FC(F)(F)C1CNC(Cl)CO1 + Cl (hydrogen chloride) | chlorination of a saturated carbon | -30.1 | -29.6 | 21.7 |
| C#Cc1c[nH]c(C(N)=O)n1 + C (methane) = C#C (acetylene) + Cc1c[nH]c(C(N)=O)n1 | exchange of groups with methane | 5.8 | 5.4 | -4.0 |
| C#Cc1c[nH]c(C(N)=O)n1 + C (methane) = C#Cc1c[nH]c(C)n1 + NC=O (formamide) | exchange of groups with methane | 12.2 | 9.1 | -6.7 |
| C#Cc1c[nH]c(C(N)=O)n1 + O (water) = C#Cc1c[nH]c(C(=O)O)n1 + N (ammonia) | hydrolysis of the C(=O)-N bond | 5.2 | 5.5 | -4.1 |
| C#Cc1c[nH]c(C(N)=O)n1 + [H][H] (hydrogen) = C=Cc1c[nH]c(C(N)=O)n1 | hydrogenation of the C#C bond to C=C | -43.3 | -34.4 | 25.2 |
| O=Cc1ccccc1OC(=O)c1ccc2cc[nH]c2c1 + ClCl (chlorine) = O=Cc1ccccc1OC(=O)c1ccc2cc[nH]c2c1Cl + Cl (hydrogen chloride) | chlorination of the aromatic ring | -25.2 | -24.2 | 17.8 |
| O=Cc1ccccc1OC(=O)c1ccc2cc[nH]c2c1 + CN (methylamine) = CN=Cc1ccccc1OC(=O)c1ccc2cc[nH]c2c1 + O (water) | imine formation with methylamine | -5.9 | -4.5 | 3.3 |
| O=Cc1ccccc1OC(=O)c1ccc2cc[nH]c2c1 + NO (hydroxylamine) = O=C(Oc1ccccc1C=NO)c1ccc2cc[nH]c2c1 + O (water) | oxime formation | -13.2 | -11.8 | 8.7 |
| O=Cc1ccccc1OC(=O)c1ccc2cc[nH]c2c1 + [H][H] (hydrogen) = O=C(Oc1ccccc1CO)c1ccc2cc[nH]c2c1 | hydrogenation of the C=O bond | -18.2 | -8.7 | 6.4 |
| C=COC(=O)CS(C)=O + Cl (hydrogen chloride) = CC(Cl)OC(=O)CS(C)=O | addition of hydrogen chloride to the C=C bond | -17.1 | -5.8 | 4.3 |
| C=COC(=O)CS(C)=O + O (water) = CC(O)OC(=O)CS(C)=O | addition of water to the C=C bond | -21.5 | -9.3 | 6.8 |
| C=COC(=O)CS(C)=O + Br (hydrogen bromide) = CC(Br)OC(=O)CS(C)=O | addition of hydrogen bromide to the C=C bond | -19.2 | -7.9 | 5.8 |
| C=COC(=O)CS(C)=O + ClCl (chlorine) = C=COC(=O)C(Cl)S(C)=O + Cl (hydrogen chloride) | chlorination of a saturated carbon | -23.1 | -22.4 | 16.4 |